## Geometry and vibrations, computed (isolated molecules, Å, at the energy minimum)

### Oc1ccc2c(F)c[nH]c2c1, C8H6FNO

17
C8H6FNO
O -0.9034 0.2940 3.1491
N -0.4867 -1.6346 -1.2705
H -1.3725 -1.5671 1.4505
C 0.3155 1.3985 1.3790
C -0.4520 0.3198 1.8587
C -0.7815 -0.7538 1.0550
C 0.4542 0.3450 -0.7628
C 0.7286 0.0101 -2.1202
H 1.3602 2.2481 -0.2881
C 0.7711 1.4188 0.0756
H -0.6203 1.0966 3.5910
H -0.9923 -2.4952 -1.1977
H 0.5481 2.2175 2.0476
C 0.1555 -1.1865 -2.4152
C -0.3176 -0.7251 -0.2610
F 1.4409 0.7638 -2.9616
H 0.1522 -1.7499 -3.3294

Harmonic vibrations (cm^-1): 117, 208, 223, 257, 290, 304, 370, 418, 446, 481, 514, 594, 606, 634, 680, 754, 760, 782, 802, 820, 846, 946, 966, 1091, 1093, 1158, 1174, 1223, 1265, 1287, 1343, 1375, 1396, 1461, 1493, 1562, 1625, 1650, 1689, 3172, 3205, 3207, 3284, 3702, 3851
Zero-point energy: 329.7 kJ/mol
Entropy at 298.15 K (vibrations below 60 cm^-1 counted as 60): 377.6 J/(mol K)
Rotational constants (GHz): 2.667, 0.799, 0.615

### Oc1ccc2c(S)c[nH]c2c1, C8H7NOS

18
C8H7NOS
C 2.1476 1.2355 -0.5879
N 1.5495 0.3078 -1.4100
O -2.5260 -2.2580 -0.8956
H -3.2216 -2.3388 -0.2405
C 0.2589 0.5193 0.4128
C 0.3955 -0.1490 -0.8200
S 1.7159 2.5349 1.8308
C -1.7759 -0.6852 0.7788
H -0.4312 -1.6012 -2.2202
H 3.0674 1.7189 -0.8660
C -0.8485 0.2415 1.2172
C -1.6131 -1.3400 -0.4553
C 1.3930 1.3936 0.5415
C -0.5302 -1.0860 -1.2760
H -2.6434 -0.9139 1.3853
H 2.1426 1.6535 2.7456
H 1.8977 0.0190 -2.3037
H -0.9780 0.7481 2.1633

Harmonic vibrations (cm^-1): 99, 157, 174, 208, 249, 306, 337, 349, 418, 425, 441, 481, 531, 608, 634, 635, 756, 770, 807, 809, 820, 846, 950, 959, 965, 1024, 1104, 1147, 1168, 1217, 1240, 1272, 1335, 1350, 1376, 1439, 1489, 1555, 1564, 1637, 1686, 2672, 3168, 3199, 3206, 3268, 3692, 3851
Zero-point energy: 349.3 kJ/mol
Entropy at 298.15 K (vibrations below 60 cm^-1 counted as 60): 397.2 J/(mol K)
Rotational constants (GHz): 2.296, 0.620, 0.490

### Sc1c[nH]c2cc(C3CC3)ccc12, C11H11NS

24
C11H11NS
H 1.8762 1.5983 2.1399
H 1.4664 -0.6893 2.2019
C -0.5664 -1.7624 -0.2679
C 0.8271 -0.6563 1.3296
H -0.4149 1.6102 -0.9000
H 1.4936 2.8327 -0.6569
N -1.6334 -0.7230 -1.9482
C -0.2203 0.6659 -0.4069
C 0.2588 -1.8254 0.8585
H 2.6061 3.4408 0.6503
C -0.7918 -0.5136 -0.8788
C -1.3029 -2.7363 -1.0256
H -0.4760 3.1304 0.8767
H -2.5858 -2.4403 -2.8027
C 0.6002 0.5920 0.7117
H 0.6340 3.7463 2.1839
C 1.2439 1.8005 1.2869
C 1.6845 2.9379 0.4010
H -1.9799 -0.0127 -2.5637
H 0.4410 -2.7710 1.3502
C -1.9373 -2.0604 -2.0328
H -0.2648 -4.8353 -1.1312
C 0.5114 3.1191 1.3143
S -1.4695 -4.4483 -0.6904

Harmonic vibrations (cm^-1): 40, 91, 132, 158, 177, 188, 236, 284, 365, 374, 419, 425, 459, 469, 546, 606, 612, 648, 747, 764, 791, 809, 815, 822, 832, 861, 906, 926, 957, 959, 967, 1024, 1049, 1072, 1074, 1110, 1133, 1149, 1174, 1206, 1223, 1244, 1260, 1298, 1340, 1367, 1410, 1432, 1476, 1484, 1517, 1543, 1561, 1616, 1677, 2672, 3142, 3146, 3169, 3171, 3176, 3196, 3228, 3242, 3265, 3690
Zero-point energy: 502.0 kJ/mol
Entropy at 298.15 K (vibrations below 60 cm^-1 counted as 60): 439.6 J/(mol K)
Rotational constants (GHz): 2.038, 0.366, 0.318

### Sc1c[nH]c2cc(Cc3ccccc3)ccc12, C15H13NS

30
C15H13NS
H -0.7955 5.0714 -0.2295
C 1.2447 0.2909 1.9790
S 1.3564 5.1559 2.0333
H -1.5266 2.8213 -1.0796
H 1.2109 -2.2269 1.2683
C -0.8030 -3.2366 -2.9555
H 1.2331 -2.7971 -3.4811
C 0.6028 2.4920 1.3036
C -0.1154 -2.3184 -0.3994
C -1.4047 -2.7705 -0.6689
C 0.2580 -1.7936 0.9598
H 0.6910 5.0762 3.1939
H 1.8309 -1.9762 -1.2321
C -0.2576 1.9099 0.3536
H 2.0474 2.0843 2.8525
C -0.4358 4.1379 0.1666
C 0.3743 -0.2842 1.0285
H -0.4845 -2.1264 1.6892
C 1.3679 1.6591 2.1266
N -0.8745 2.9344 -0.3276
C -0.3833 0.5297 0.2014
H -2.7542 -3.5769 -2.1302
C 0.8271 -2.3310 -1.4293
C -1.7495 -3.2269 -1.9389
H -1.0665 -3.5942 -3.9409
H 1.8345 -0.3672 2.6041
H -1.0421 0.1029 -0.5435
H -2.1444 -2.7675 0.1219
C 0.4896 -2.7879 -2.6963
C 0.4689 3.9157 1.1703

Harmonic vibrations (cm^-1): 6, 29, 46, 90, 138, 172, 197, 207, 241, 289, 319, 330, 410, 416, 420, 432, 462, 491, 543, 591, 613, 622, 630, 637, 712, 752, 764, 782, 812, 818, 829, 842, 860, 871, 929, 942, 958, 968, 969, 988, 1005, 1019, 1025, 1050, 1099, 1107, 1149, 1164, 1172, 1198, 1201, 1235, 1236, 1258, 1293, 1330, 1338, 1357, 1363, 1375, 1424, 1483, 1487, 1489, 1533, 1540, 1558, 1616, 1633, 1654, 1675, 2671, 3031, 3075, 3169, 3171, 3172, 3181, 3185, 3194, 3195, 3206, 3264, 3690
Zero-point energy: 624.4 kJ/mol
Entropy at 298.15 K (vibrations below 60 cm^-1 counted as 60): 500.1 J/(mol K)
Rotational constants (GHz): 1.183, 0.189, 0.175

### Sc1ccc2c(C3CC3)c[nH]c2c1, C11H11NS

24
C11H11NS
C 0.9552 1.2902 0.2558
C 2.4396 0.4749 1.9207
C -0.9598 0.3032 -0.5339
H 2.7728 2.3134 0.8586
N 0.4039 2.0835 -0.7182
C -0.7469 1.4853 -1.1881
H 0.7821 2.9505 -1.0471
H -1.3330 1.9552 -1.9590
H -2.2999 -0.2001 -2.8909
H -0.8623 -2.0222 -1.9737
H 1.8832 -1.3905 2.8384
C 0.1246 0.1606 0.3985
H -3.7708 -0.9555 -2.1293
S 3.8792 0.7112 2.9287
C -1.8435 -1.8979 -1.5408
H -0.1454 -1.7019 1.4613
H -2.7402 -0.7596 0.1139
H 4.3553 -0.5335 2.8163
C -2.7053 -0.7933 -2.0853
C 1.6135 -0.6551 2.0936
C -2.0724 -0.6465 -0.7309
H -2.3268 -2.8075 -1.2192
C 2.1237 1.4600 0.9986
C 0.4733 -0.8243 1.3320

Harmonic vibrations (cm^-1): 37, 75, 78, 119, 148, 221, 239, 280, 295, 354, 410, 427, 441, 503, 566, 610, 618, 645, 736, 766, 791, 796, 812, 820, 838, 864, 904, 919, 937, 945, 963, 1052, 1052, 1078, 1090, 1108, 1117, 1135, 1158, 1204, 1221, 1254, 1256, 1313, 1334, 1362, 1399, 1444, 1471, 1490, 1513, 1518, 1599, 1619, 1667, 2703, 3145, 3146, 3153, 3183, 3190, 3199, 3233, 3246, 3257, 3692
Zero-point energy: 501.0 kJ/mol
Entropy at 298.15 K (vibrations below 60 cm^-1 counted as 60): 449.8 J/(mol K)
Rotational constants (GHz): 1.955, 0.369, 0.318

### c1cc2ccc(C3CC3)cc2[nH]1, C11H11N

23
C11H11N
C -1.3083 -0.9221 -0.6268
C -0.3970 0.0246 -1.0974
C -2.3741 -2.3297 0.8250
C 0.5372 0.5362 -0.2101
C -2.9613 -2.4219 -0.4041
H -2.6634 -2.8784 1.7039
H 1.5948 2.6631 1.2221
H -2.5634 -1.4536 -2.2482
C 2.9290 1.5634 -0.1701
C -0.3599 -0.8479 1.5924
H -0.3308 -1.1696 2.6246
H 3.1816 0.8267 0.5779
N -2.3218 -1.5753 -1.2841
C 1.9820 2.6589 0.2142
H 1.3957 1.8115 -1.7318
H 3.7174 1.7937 -0.8704
H 2.1252 3.6346 -0.2242
H -0.4133 0.3568 -2.1277
C 1.5134 1.5468 -0.6898
C 0.5428 0.0893 1.1308
C -1.3117 -1.3742 0.7079
H 1.2743 0.4930 1.8184
H -3.7885 -3.0258 -0.7328

Harmonic vibrations (cm^-1): 55, 120, 171, 221, 258, 313, 370, 404, 411, 452, 535, 614, 615, 645, 723, 724, 774, 787, 795, 822, 827, 855, 866, 901, 913, 929, 962, 970, 1050, 1058, 1073, 1086, 1109, 1132, 1153, 1179, 1206, 1229, 1236, 1281, 1314, 1348, 1378, 1402, 1446, 1475, 1493, 1511, 1548, 1556, 1619, 1678, 3144, 3147, 3164, 3172, 3173, 3192, 3230, 3243, 3251, 3270, 3694
Zero-point energy: 504.0 kJ/mol
Entropy at 298.15 K (vibrations below 60 cm^-1 counted as 60): 398.8 J/(mol K)
Rotational constants (GHz): 3.011, 0.549, 0.482